Calculated tautomers (isolated molecules, 298.15 K, machine-learned potential, ±1.5 kJ/mol)

tautomer A: tautomer B; ΔH (A to B) (kJ/mol); ΔG (A to B) (kJ/mol); B at equilibrium (%)
COc1cc(=S)[nH]o1: COc1cc(S)no1; -30; -32; >99
CSc1cc(=O)[nH]o1: CSc1cc(O)no1; -17; -17; >99
Cc1cc(=O)[nH]o1: Cc1cc(O)no1; -16; -16; >99
N#Cc1cc(=O)[nH]o1: N#Cc1cc(O)no1; -26; -26; >99
NC(=O)c1cc(=S)o[nH]1: NC(=O)c1cc(S)on1; -50; -55; >99
N=C(O)c1cc(S)on1: NC(=O)c1cc(S)on1; -53; -56; >99
NC(=O)C1=NOC(=S)C1: NC(=O)c1cc(S)on1; -30; -34; >99
N=C(O)C1=NOC(=S)C1: NC(=O)c1cc(S)on1; -81; -88; >99
NCc1cc(=O)[nH]o1: NCc1cc(O)no1; -17; -17; >99
NCC1=NOC(=O)C1: NCc1cc(O)on1; 25; 25; <1
NCc1cc(=O)o[nH]1: NCc1cc(O)on1; 7; 5; 12